**Isomers, computed (isolated molecules, 298.15 K, from a machine-learned potential, ±1.9 kJ/mol)**

C9H14F2O2

isomer: enthalpy above the lowest of these (kJ/mol)
C[C@H](CC1CC1)OC(=O)CC(F)F: 111
O=C(O)[C@H]1CCCC[C@@H](C(F)F)C1: 0
O[C@H]1OC[C@@H]2C[C@H](C(F)F)CC[C@@H]21: 58
C=C(C)CC(=O)O[C@H](C)CC(F)F: 69

C4HF4NS

Fc1csc(C(F)(F)F)n1: 9
Fc1nc(C(F)(F)F)cs1: 0
Fc1cc(C(F)(F)F)sn1: 6

C17H21N3O

C[C@H](NO)c1ccccc1CN[C@H]1Cc2ccncc2C1: 3
C[C@H](NO)c1ccccc1CN[C@@H]1Cc2ccncc2C1: 0